# Computed electron affinities of radicals (gas phase, 298.15 K, from a machine-learned potential, ±0.03 eV)

radical: anion, electron affinity (eV)
NC(=O)[CH]NC(=O)c1cccc(CO)c1: NC(=O)[CH-]NC(=O)c1cccc(CO)c1, 1.777
NC(=O)[CH]NC(=O)c1cccc(C(=O)O)c1: NC(=O)[CH-]NC(=O)c1cccc(C(=O)O)c1, 1.799
NC(=O)[CH]NC(=O)c1cccc(S)c1: NC(=O)[CH-]NC(=O)c1cccc(S)c1, 1.809
NC(=O)[CH]NC(=O)c1cccc(Cl)c1: NC(=O)[CH-]NC(=O)c1cccc(Cl)c1, 1.848
NC(=O)[CH]NC(=O)c1cccc(Br)c1: NC(=O)[CH-]NC(=O)c1cccc(Br)c1, 1.866
NC(=O)[CH]NC(=O)c1cccc(C(F)(F)F)c1: NC(=O)[CH-]NC(=O)c1cccc(C(F)(F)F)c1, 1.924
NC(=O)CNC(=O)c1cccc(C[O])c1: NC(=O)CNC(=O)c1cccc(C[O-])c1, 2.641
NC(=O)CNC(=O)c1cccc([S])c1: NC(=O)CNC(=O)c1cccc([S-])c1, 2.853
[NH]C(=O)CNC(=O)c1cccc(C(=O)O)c1: [NH-]C(=O)CNC(=O)c1cccc(C(=O)O)c1, 3.435
[NH]C(=O)CNC(=O)c1cccc(CO)c1: [NH-]C(=O)CNC(=O)c1cccc(CO)c1, 3.499
[NH]C(=O)CNC(=O)c1cccc(S)c1: [NH-]C(=O)CNC(=O)c1cccc(S)c1, 3.561
NC(=O)C[N]C(=O)c1cccc(CO)c1: NC(=O)C[N-]C(=O)c1cccc(CO)c1, 3.562
NC(=O)C[N]C(=O)c1cccc(S)c1: NC(=O)C[N-]C(=O)c1cccc(S)c1, 3.584
[NH]C(=O)CNC(=O)c1cccc(Cl)c1: [NH-]C(=O)CNC(=O)c1cccc(Cl)c1, 3.605
[NH]C(=O)CNC(=O)c1cccc(Br)c1: [NH-]C(=O)CNC(=O)c1cccc(Br)c1, 3.640
NC(=O)C[N]C(=O)c1cccc(Cl)c1: NC(=O)C[N-]C(=O)c1cccc(Cl)c1, 3.649
NC(=O)C[N]C(=O)c1cccc(C(=O)O)c1: NC(=O)C[N-]C(=O)c1cccc(C(=O)O)c1, 3.657
NC(=O)C[N]C(=O)c1cccc(Br)c1: NC(=O)C[N-]C(=O)c1cccc(Br)c1, 3.664
[NH]C(=O)CNC(=O)c1cccc(C(F)(F)F)c1: [NH-]C(=O)CNC(=O)c1cccc(C(F)(F)F)c1, 3.667
NC(=O)C[N]C(=O)c1cccc(C(F)(F)F)c1: NC(=O)C[N-]C(=O)c1cccc(C(F)(F)F)c1, 3.743
NC(=O)CNC(=O)c1cccc(C([O])=O)c1: NC(=O)CNC(=O)c1cccc(C(=O)[O-])c1, 4.062